# Bond dissociation enthalpy by substituent, computed (isolated molecules, 298.15 K, ±0.03 eV)

substituent	molecule	product	bond dissociation enthalpy (eV)
isopropyl	C#CC(NC(=O)c1ccccc1)C(C)C	C#CC(NC(=O)c1[c]cccc1)C(C)C + [H]	4.803
ethyl	C#CC(CC)NC(=O)c1ccccc1	C#CC(CC)NC(=O)c1[c]cccc1 + [H]	4.803
dimethylamino	C#CC(NC(=O)c1ccccc1)N(C)C	C#CC(NC(=O)c1[c]cccc1)N(C)C + [H]	4.805
methoxy	C#CC(NC(=O)c1ccccc1)OC	C#CC(NC(=O)c1[c]cccc1)OC + [H]	4.807
methylthio	C#CC(NC(=O)c1ccccc1)SC	C#CC(NC(=O)c1[c]cccc1)SC + [H]	4.807
phenyl	C#CC(NC(=O)c1ccccc1)c1ccccc1	C#CC(NC(=O)c1[c]cccc1)c1ccccc1 + [H]	4.807
ethynyl	C#CC(C#C)NC(=O)c1ccccc1	C#CC(C#C)NC(=O)c1[c]cccc1 + [H]	4.808
cyclopropyl	C#CC(NC(=O)c1ccccc1)C1CC1	C#CC(NC(=O)c1[c]cccc1)C1CC1 + [H]	4.808
H	C#CCNC(=O)c1ccccc1	C#CCNC(=O)c1[c]cccc1 + [H]	4.808
hydroxymethyl	C#CC(CO)NC(=O)c1ccccc1	C#CC(CO)NC(=O)c1[c]cccc1 + [H]	4.808
amino	C#CC(N)NC(=O)c1ccccc1	C#CC(N)NC(=O)c1[c]cccc1 + [H]	4.809
vinyl	C#CC(C=C)NC(=O)c1ccccc1	C#CC(C=C)NC(=O)c1[c]cccc1 + [H]	4.811
chloro	C#CC(Cl)NC(=O)c1ccccc1	C#CC(Cl)NC(=O)c1[c]cccc1 + [H]	4.811
trifluoromethyl	C#CC(NC(=O)c1ccccc1)C(F)(F)F	C#CC(NC(=O)c1[c]cccc1)C(F)(F)F + [H]	4.811
mercapto	C#CC(S)NC(=O)c1ccccc1	C#CC(S)NC(=O)c1[c]cccc1 + [H]	4.821
formyl	C#CC(C=O)NC(=O)c1ccccc1	C#CC(C=O)NC(=O)c1[c]cccc1 + [H]	4.824
carboxy	C#CC(NC(=O)c1ccccc1)C(=O)O	C#CC(NC(=O)c1[c]cccc1)C(=O)O + [H]	4.824
nitro	C#CC(NC(=O)c1ccccc1)[N+](=O)[O-]	C#CC(NC(=O)c1[c]cccc1)[N+](=O)[O-] + [H]	4.825
methoxycarbonyl	C#CC(NC(=O)c1ccccc1)C(=O)OC	C#CC(NC(=O)c1[c]cccc1)C(=O)OC + [H]	4.828
carbamoyl	C#CC(NC(=O)c1ccccc1)C(N)=O	C#CC(NC(=O)c1[c]cccc1)C(N)=O + [H]	4.833